Geometry and vibrations (computed, isolated molecules, Å, at the energy minimum)

CCO[C@@H]1CCCC[C@@H]1/C=N/c1ccccc1, C15H21NO:

38
C15H21NO
H 3.3832 -2.9550 -1.4695
C -0.6253 0.5219 0.6175
H 1.2452 2.0450 -0.6238
H -3.1928 0.0689 5.4992
H 1.9939 -1.4673 -2.8705
H -3.2737 0.8904 3.1579
H 0.2658 -0.4618 -3.8185
H 0.0752 -2.4981 4.4694
H 3.6554 -1.2696 -1.0114
C -0.6480 -1.7428 4.1946
C 0.7693 1.5929 -3.3339
C -1.5430 -1.2585 5.1413
H -1.1160 0.5543 -3.4661
C -0.6812 -1.2666 2.8883
H 0.8991 3.5923 -2.5211
H -1.6516 1.1948 -1.0849
H 2.6384 -2.3026 -0.0028
H 0.3414 0.4634 1.1264
C 0.2298 2.2539 -0.9681
C 1.7121 -1.6561 -1.8301
H -0.7394 3.0009 -2.7355
C -1.6189 -0.3002 2.5209
N -1.7097 0.1984 1.2017
H 0.9511 -2.4455 -1.8289
H 1.8049 1.3564 -3.0785
H 0.7599 1.9176 -4.3750
H -0.1734 3.0436 -0.3316
C -2.4870 -0.3045 4.7706
C 2.9213 -2.0730 -1.0283
O 1.1810 -0.4857 -1.2397
H -0.7729 -0.9952 -1.6203
C -0.0851 0.3415 -3.1695
C -0.6166 0.9896 -0.8024
C 0.2677 2.7084 -2.4233
H -0.0003 -1.6572 2.1440
C -0.1084 -0.1271 -1.7185
H -1.5152 -1.6297 6.1557
C -2.5360 0.1623 3.4646

Harmonic vibrations (cm^-1): 15, 34, 44, 56, 73, 104, 132, 135, 187, 240, 249, 256, 288, 298, 373, 393, 405, 419, 447, 471, 505, 545, 596, 622, 627, 672, 708, 776, 803, 819, 826, 847, 850, 874, 895, 917, 927, 935, 983, 985, 995, 1001, 1014, 1017, 1046, 1054, 1080, 1097, 1098, 1110, 1144, 1152, 1170, 1176, 1186, 1188, 1193, 1223, 1235, 1263, 1286, 1308, 1309, 1319, 1342, 1350, 1358, 1367, 1371, 1389, 1392, 1396, 1410, 1411, 1440, 1484, 1487, 1490, 1492, 1495, 1506, 1508, 1525, 1533, 1628, 1646, 1701, 2985, 2990, 3019, 3028, 3034, 3035, 3037, 3045, 3048, 3058, 3076, 3082, 3084, 3089, 3128, 3132, 3177, 3184, 3193, 3201, 3209
Zero-point energy: 209.5 kcal/mol
Entropy at 298.15 K (vibrations below 60 cm^-1 counted as 60): 541.2 J/(mol K)
Rotational constants (GHz): 0.831, 0.232, 0.193

CCO[C@@H]1CCCC[C@@H]1/C=N\c1ccccc1, C15H21NO:

38
C15H21NO
H 1.1396 1.0156 5.1252
H -2.0544 -0.9626 -2.7385
C 0.9033 -1.0096 2.4189
C 1.6025 -0.8480 0.2157
H -2.1233 -1.4574 3.8766
C 0.7529 2.6051 -1.2623
O -0.1397 -0.7220 -1.9879
H -0.7922 -2.2230 1.9330
C -1.1233 -1.0749 3.7259
C -0.5844 -0.1622 4.6263
H 0.4975 0.8540 0.8433
H -1.4017 -2.9060 -4.1430
H 2.4958 1.6499 -0.4074
H 0.2381 -2.8403 -3.4827
C -0.6404 -2.2469 -3.7282
H -2.2598 0.9345 -1.6382
C -1.1657 -1.5536 -2.4951
H -0.3196 1.7778 -2.9306
C -0.5106 -0.0181 -0.8102
C 0.7081 0.3122 4.4269
C -0.3839 -1.5031 2.6293
H 1.3291 3.2918 -1.8838
C -0.5481 2.2236 -1.9603
C 1.4538 -0.1115 3.3330
H 1.8911 0.8792 -1.8689
H -1.6378 1.6783 -0.1780
H 0.5226 3.1344 -0.3324
C 0.7860 0.3757 -0.0963
N 1.6695 -1.4712 1.3249
H -1.1534 3.1114 -2.1469
H -1.4523 -2.2850 -1.7302
H -0.3636 -1.5159 -4.4855
H 2.4615 0.2482 3.1764
H -1.0816 -0.6908 -0.1585
H 2.1990 -1.2484 -0.6011
C -1.3403 1.2221 -1.1267
H -1.1606 0.1678 5.4784
C 1.5861 1.3690 -0.9411

Harmonic vibrations (cm^-1): 11, 34, 35, 48, 60, 95, 117, 142, 195, 224, 254, 287, 291, 330, 367, 385, 410, 442, 461, 490, 518, 543, 607, 627, 636, 680, 711, 782, 796, 814, 822, 836, 850, 872, 895, 910, 920, 935, 972, 982, 982, 998, 1012, 1016, 1046, 1052, 1081, 1095, 1098, 1108, 1134, 1154, 1169, 1170, 1184, 1187, 1190, 1218, 1225, 1267, 1288, 1308, 1310, 1318, 1341, 1350, 1357, 1368, 1372, 1391, 1396, 1401, 1410, 1422, 1444, 1482, 1485, 1490, 1493, 1495, 1506, 1508, 1523, 1533, 1626, 1645, 1705, 2988, 2996, 3018, 3026, 3032, 3035, 3039, 3048, 3049, 3076, 3080, 3083, 3090, 3117, 3129, 3134, 3178, 3183, 3193, 3198, 3209
Zero-point energy: 209.6 kcal/mol
Entropy at 298.15 K (vibrations below 60 cm^-1 counted as 60): 540.5 J/(mol K)
Rotational constants (GHz): 0.725, 0.285, 0.254

CCO[C@@H]1CCCC[C@H]1/C=N\c1ccccc1, C15H21NO:

38
C15H21NO
C 0.7887 -2.2914 0.8489
C 1.6228 -3.0164 -0.2031
H 0.7598 0.1968 -0.3409
H -1.7377 -0.5647 -1.9793
C -2.8026 -0.5910 2.7801
H 0.3521 -1.9772 -2.4483
H -3.4559 -1.1453 3.4525
H 1.4083 -1.5697 1.3882
H 1.3636 -0.5522 -2.6199
C 0.9893 -1.2778 -1.8966
H -1.3433 -2.1655 2.6565
C -0.4229 2.3243 -1.0677
H -2.5619 -2.2096 1.3744
H 1.0067 -3.7774 -0.6918
H -1.0378 -2.2524 -0.2852
C 1.0662 4.2019 -1.3348
C 0.2770 3.2040 -1.8928
C -1.9420 -1.5429 1.9853
C 1.1429 4.3486 0.0469
N -1.2659 1.3583 -1.6607
H 2.4504 -3.5408 0.2750
H 0.1919 3.0972 -2.9654
C -0.3630 -1.5319 0.2051
H 2.7116 -2.5688 -2.0164
H 2.8219 -1.3289 -0.7781
H 0.4047 -3.0032 1.5803
H 1.6140 4.8727 -1.9816
H -0.8995 1.7825 0.9481
O -1.1066 -0.7721 1.1417
C 2.1403 -2.0407 -1.2520
C 0.4276 3.4828 0.8675
C 0.1432 -0.5496 -0.8453
H -2.1791 0.0750 3.3737
H 0.4769 3.5919 1.9422
C -0.3508 2.4697 0.3185
H -3.4164 0.0122 2.1140
C -1.0226 0.1186 -1.5166
H 1.7482 5.1329 0.4779

Harmonic vibrations (cm^-1): 27, 36, 44, 54, 71, 89, 124, 142, 204, 216, 255, 284, 302, 328, 350, 380, 414, 433, 460, 487, 508, 525, 579, 588, 627, 659, 710, 780, 798, 815, 824, 854, 855, 863, 909, 919, 933, 938, 960, 985, 987, 999, 1016, 1047, 1055, 1066, 1081, 1096, 1105, 1118, 1140, 1159, 1169, 1170, 1180, 1190, 1191, 1218, 1239, 1261, 1281, 1307, 1312, 1320, 1325, 1346, 1354, 1370, 1382, 1383, 1395, 1402, 1408, 1426, 1440, 1483, 1490, 1492, 1493, 1496, 1508, 1509, 1524, 1533, 1626, 1646, 1715, 2940, 2990, 3013, 3020, 3029, 3030, 3036, 3048, 3063, 3072, 3080, 3081, 3085, 3090, 3129, 3134, 3178, 3184, 3195, 3199, 3208
Zero-point energy: 209.6 kcal/mol
Entropy at 298.15 K (vibrations below 60 cm^-1 counted as 60): 540.3 J/(mol K)
Rotational constants (GHz): 0.602, 0.326, 0.256